# Computed proton affinities (isolated molecules, 298.15 K, ±0.6 kcal/mol)

## CS(=O)(=O)c1nc2ccc(C(F)(F)F)cc2[nH]1

ion formed: atom | proton affinity (kcal/mol)
- CS(=O)(=O)c1[nH]c2cc(C(F)(F)F)ccc2[nH+]1: N | 212.8
- CS(=O)(=[OH+])c1nc2ccc(C(F)(F)F)cc2[nH]1: O | 189.9

## CS(=O)(=O)c1nc2ccc(C3CC3)cc2[nH]1

- CS(=O)(=O)c1[nH]c2cc(C3CC3)ccc2[nH+]1: N | 222.4
- CS(=O)(=[OH+])c1nc2ccc(C3CC3)cc2[nH]1: O | 198.2

## CS(=O)(=O)c1nc2ccc(CN)cc2[nH]1

- CS(=O)(=O)c1[nH]c2cc(CN)ccc2[nH+]1: N | 222.8
- CS(=O)(=O)c1nc2ccc(C[NH3+])cc2[nH]1: N | 218.2
- CS(=O)(=[OH+])c1nc2ccc(CN)cc2[nH]1: O | 198.4